Calculated enthalpies of isomers of C6H10ClN (isolated molecules, 298.15 K, from a machine-learned potential, ±0.18 kcal/mol)

isomer,enthalpy above the lowest of these (kcal/mol)
ClC/N=C\CC1CC1,2.7
ClC/N=C/CC1CC1,0.0